Conformers, computed (isolated molecules, atoms numbered as in the SMILES, hydrogens last, ±0.4 kJ/mol)

CC(C)(C)C1(S(=O)(=O)[C@@H]2CC[C@H](O)C[C@H](N)O2)CCCC1:

conformer: shape, relative energy (kJ/mol)
- 1: C1-C2-C5-S6 -72°; C2-C5-S6-O7 56°; C5-S6-C9-C10 -171°; C11-C12-O13-H37 -178°; C14-C15-N16-H41 -176°, 0.0
- 2: C1-C2-C5-S6 50°; C2-C5-S6-O7 -77°; C5-S6-C9-C10 -173°; C11-C12-O13-H37 -174°; C14-C15-N16-H41 -173°, 5.3
- 3: C1-C2-C5-S6 -176°; C2-C5-S6-O7 -49°; C5-S6-C9-C10 167°; C11-C12-O13-H37 172°; C14-C15-N16-H41 -178°, 7.2
- 4: C1-C2-C5-S6 -76°; C2-C5-S6-O7 -63°; C5-S6-C9-C10 176°; C11-C12-O13-H37 -60°; C14-C15-N16-H41 51°, 8.8
- 5: C1-C2-C5-S6 -169°; C2-C5-S6-O7 -54°; C5-S6-C9-C10 76°; C11-C12-O13-H37 64°; C14-C15-N16-H41 -54°, 11.1

C#C[C@@]1(O)CC[C@@H](N(C)C)C1:

- 1: C2-C3-O4-H13 54°; C6-C7-N8-C9 174°, 0.0
- 2: C2-C3-O4-H13 -54°; C6-C7-N8-C9 -75°, 5.5
- 3: C2-C3-O4-H13 -53°; C6-C7-N8-C9 61°, 5.8
- 4: C2-C3-O4-H13 180°; C6-C7-N8-C9 174°, 10.4
- 5: C2-C3-O4-H13 177°; C6-C7-N8-C9 62°, 16.6

C#C[C@@]1(O)CC[C@H](N(C)C)C1:

- 1: C2-C3-O4-H13 -174°; C6-C7-N8-C9 56°; hydrogen bond O4-H···N8 2.00 Å, 0.0
- 2: C2-C3-O4-H13 -44°; C6-C7-N8-C9 66°, 5.8
- 3: C2-C3-O4-H13 54°; C6-C7-N8-C9 -55°, 8.3
- 4: C2-C3-O4-H13 53°; C6-C7-N8-C9 -69°, 8.4